Isomers (calculated, gas phase, 298.15 K):

**C6H12OS (±1.5 kJ/mol)**

| isomer | enthalpy above the lowest of these (kJ/mol) |
| --- | --- |
| COCSCC1CC1 | 123.5 |
| OCCSCC1CC1 | 82.8 |
| C=C(C)CSCOC | 80.4 |
| C=CCCSCCO | 60.2 |
| CC(C)CSCC=O | 0.0 |

**C9H8F2N2O (±3 kJ/mol)**

| isomer | enthalpy above the lowest of these (kJ/mol) |
| --- | --- |
| O/N=C/[C@@H]1Cc2c(C(F)F)cncc21 | 222.9 |
| N#C[C@@](O)(Cc1ccncc1)C(F)F | 0.0 |

**C10H13F4N6OPS (±1.4 kJ/mol)**

| isomer | enthalpy above the lowest of these (kJ/mol) |
| --- | --- |
| CP(C)O[C@@]1(C(F)(F)F)[C@H](/N=N/c2cnncn2)NCS[C@H]1F | 4.3 |
| CP(C)O[C@@]1(C(F)(F)F)[C@@H](/N=N/c2cnncn2)NCS[C@@H]1F | 0.0 |

**C10H14O2S (±1 kJ/mol)**

| isomer | enthalpy above the lowest of these (kJ/mol) |
| --- | --- |
| C=C[C@@H](S/C=C\C(=O)O)C1CCC1 | 0.4 |
| C=C[C@@H](S/C=C/C(=O)O)C1CCC1 | 0.0 |